**Calculated deprotonation enthalpies of CCC(N)CC(N)=O (isolated molecules, 298.15 K, ±0.02 eV)**

ion formed: atom | deprotonation enthalpy (eV)
CCC(N)CC([NH-])=O: N | 15.543
CCC(N)[CH-]C(N)=O: C | 16.162